## Enthalpies of isomers (computed, gas phase, 298.15 K)

### C11H20N6O6S (±1.4 kJ/mol)

isomer: enthalpy above the lowest of these (kJ/mol)
CC[C@H](NC(=O)OC(=O)c1nnns1)[C@@H](O)OC[C@H](CCO)NN: 12.7
CC[C@H](NC(=O)OC(=O)c1nnns1)[C@H](O)OC[C@H](CCO)NN: 5.6
CC[C@H](NC(=O)OC(=O)c1nnns1)[C@H](O)OC[C@@H](CCO)NN: 5.5
CC[C@H](NC(=O)OC(=O)c1nnns1)[C@@H](O)OC[C@@H](CCO)NN: 0.0

### C9H12N2O (±2 kJ/mol)

C#Cc1onc(N(C)C)c1CC: 424.1
N/C=C\OCc1ccc(N)cc1: 176.1
OCCc1ncnc2c1CCC2: 81.6
CC(C)c1cccc(C(N)=O)n1: 0.0

### C8H13BF2O3S (±1 kJ/mol)

C[C@H](C(F)F)[C@H]1C[C@H](B(O)O)S[C@@H]1C=O: 11.6
C[C@H](C(F)F)[C@H]1C[C@H](B(O)O)S[C@H]1C=O: 8.8
C[C@H](C(F)F)[C@H]1C[C@@H](B(O)O)S[C@H]1C=O: 2.2
C[C@H](C(F)F)[C@H]1C[C@@H](B(O)O)S[C@@H]1C=O: 0.0

### C9H17NO2Si (±1 kJ/mol)

CC(=O)NCC(=O)/C=C\[Si](C)(C)C: 4.6
CC(=O)NCC(=O)/C=C/[Si](C)(C)C: 0.0